# Computed enthalpies of isomers (isolated molecules, 298.15 K)

## C11H14O4S (±0.03 eV)

isomer                            ΔH relative to the lowest isomer listed (eV)
CCCOC(=O)c1cccc(S(C)(=O)=O)c1     0.296
CCc1cccc(C(=O)OCS(C)(=O)=O)c1     0.382
CC(C)(C)COC(=O)Oc1cc(C=O)cs1      0.569
CS(=O)(=O)[C@@H](CC=O)COc1ccccc1  1.233
COC(=O)CC(=O)O[C@@H](C)Cc1cccs1   0.000

## C14H11N5O3 (±0.04 eV)

isomer                                     ΔH relative to the lowest isomer listed (eV)
C#Cc1nnc(C(=O)O)c(/C(=C/c2ccc(N)cc2)NO)n1  0.830
COc1oncc1C#Cc1c[nH]cc1NC(=O)c1cc[nH]n1     0.000

## C9H10O3 (±0.02 eV)

isomer                       ΔH relative to the lowest isomer listed (eV)
CC(=O)O[C@@H](O)c1ccccc1     0.000
COc1ccc(OC(C)=O)cc1          0.737
C#CC/C=C/[C@@H](OC=C)C(=O)O  3.392
O=C(O)CCOc1ccccc1            0.266
C#CCC(=O)CCC(=O)C(C)=O       2.501
COCC(=O)c1cccc(O)c1          1.195
COc1cccc(OCC=O)c1            1.765
CC(=O)Oc1ccc(CO)cc1          0.446

## C11H15NO2 (±0.01 eV)

isomer                            ΔH relative to the lowest isomer listed (eV)
COc1ccc(C[C@@H](N)[C@@H]2CO2)cc1  0.000
COc1ccc(C[C@@H](N)[C@H]2CO2)cc1   0.009

## C14H20N4O4 (±0.014 eV)

isomer                                               ΔH relative to the lowest isomer listed (eV)
CO[C@@H]1[C@H](C)Oc2c(NN)cc(C(=O)CC=O)cc2[C@@H]1NN   0.054
CO[C@@H]1[C@H](C)Oc2c(NN)cc(C(=O)CC=O)cc2[C@H]1NN    0.047
CO[C@@H]1[C@@H](C)Oc2c(NN)cc(C(=O)CC=O)cc2[C@@H]1NN  0.000
CO[C@H]1[C@H](C)Oc2c(NN)cc(C(=O)CC=O)cc2[C@@H]1NN    0.043

## C8H18N4S (±0.01 eV)

isomer                               ΔH relative to the lowest isomer listed (eV)
CN[C@@H]1CN(C)[C@@H]2SC[C@@]2(NN)C1  0.728
CN[C@@H]1CN(C)[C@@H]2SC[C@]2(NN)C1   0.000
CN[C@@H]1CN(C)[C@H]2SC[C@]2(NN)C1    0.558
CN[C@@H]1CN(C)[C@H]2SC[C@@]2(NN)C1   0.014

## C7H12O (±0.008 eV)

isomer         ΔH relative to the lowest isomer listed (eV)
O/C=C/CC1CCC1  0.004
O/C=C\CC1CCC1  0.000

## C11H14N2O (±0.01 eV)

isomer                   ΔH relative to the lowest isomer listed (eV)
C(=C\C1CCOCC1)/c1cccnn1  0.000
C(=C/C1CCOCC1)/c1cccnn1  0.050